Effects of one substituent, calculated (gas phase, 298.15 K, machine-learned potential, ±0.5 kcal/mol)

Bond dissociation enthalpy

| substituent | molecule | product | bond dissociation enthalpy (kcal/mol) |
| --- | --- | --- | --- |
| 4-cyanophenyl | CC(=O)Cc1ccc(C#N)cc1 | [CH3] + N#Cc1ccc(C[C]=O)cc1 | 85.1 |
| nitrosooxy | CC(=O)CON=O | [CH3] + O=[C]CON=O | 85.7 |
| trifluoromethoxy | CC(=O)COC(F)(F)F | [CH3] + O=[C]COC(F)(F)F | 86.7 |
| vinyl | C=CCC(C)=O | C=CC[C]=O + [CH3] | 84.2 |
| methylthio | CSCC(C)=O | CSC[C]=O + [CH3] | 85.3 |
| dimethylphosphino | CC(=O)CP(C)C | [CH3] + CP(C)C[C]=O | 84.1 |
| isopropenyl | C=C(C)CC(C)=O | C=C(C)C[C]=O + [CH3] | 84.2 |
| chloromethyl | CC(=O)CCCl | [CH3] + O=[C]CCCl | 85.3 |
| 2-oxopropyl | CC(=O)CCC(C)=O | [CH3] + CC(=O)CC[C]=O | 86.0 |
| peroxycarboxy | CC(=O)CC(=O)OO | [CH3] + O=[C]CC(=O)OO | 86.0 |
| azidocarbonyl | CC(=O)CC(=O)N=[N+]=[N-] | [CH3] + [N-]=[N+]=NC(=O)C[C]=O | 85.4 |
| 4-(trifluoromethyl)phenyl | CC(=O)Cc1ccc(C(F)(F)F)cc1 | [CH3] + O=[C]Cc1ccc(C(F)(F)F)cc1 | 85.0 |
| cyclobutyl | CC(=O)CC1CCC1 | [CH3] + O=[C]CC1CCC1 | 84.2 |
| sulfooxy | CC(=O)COS(=O)(=O)O | [CH3] + O=[C]COS(=O)(=O)O | 89.4 |
| aminomethyl | CC(=O)CCN | [CH3] + NCC[C]=O | 85.1 |
| 4-methoxyphenyl | COc1ccc(CC(C)=O)cc1 | COc1ccc(C[C]=O)cc1 + [CH3] | 84.9 |
| silyl | CC(=O)C[SiH3] | [CH3] + O=[C]C[SiH3] | 84.2 |
| nitroamino | CC(=O)CN[N+](=O)[O-] | [CH3] + O=[C]CN[N+](=O)[O-] | 87.0 |
| cyclopropyl | CC(=O)CC1CC1 | [CH3] + O=[C]CC1CC1 | 84.1 |
| ethynyl | C#CCC(C)=O | C#CC[C]=O + [CH3] | 85.8 |
| acetyl | CC(=O)CC(C)=O | [CH3] + CC(=O)C[C]=O | 85.5 |
| phosphono | CC(=O)CP(=O)(O)O | [CH3] + O=[C]CP(=O)(O)O | 88.1 |
| bromo | CC(=O)CBr | [CH3] + O=[C]CBr | 83.9 |
| H | CC(C)=O | [CH3] + C[C]=O | 84.2 |
| hydroperoxy | CC(=O)COO | [CH3] + O=[C]COO | 85.6 |
| dimethoxyphosphoryloxy | COP(=O)(OC)OCC(C)=O | COP(=O)(OC)OC[C]=O + [CH3] | 85.5 |
| acetamido | CC(=O)CNC(C)=O | [CH3] + CC(=O)NC[C]=O | 87.4 |
| hydroxymethyl | CC(=O)CCO | [CH3] + O=[C]CCO | 85.7 |
| 4-chlorophenyl | CC(=O)Cc1ccc(Cl)cc1 | [CH3] + O=[C]Cc1ccc(Cl)cc1 | 85.0 |
| allyl | C=CCCC(C)=O | C=CCC[C]=O + [CH3] | 84.5 |
| methylsulfonyl | CC(=O)CS(C)(=O)=O | [CH3] + CS(=O)(=O)C[C]=O | 88.1 |
| hydroxy | CC(=O)CO | [CH3] + O=[C]CO | 87.5 |
| fluoromethyl | CC(=O)CCF | [CH3] + O=[C]CCF | 85.4 |
| tert-butyl | CC(=O)CC(C)(C)C | [CH3] + CC(C)(C)C[C]=O | 83.2 |
| ethyl | CCCC(C)=O | CCC[C]=O + [CH3] | 84.3 |
| oxiranyl | CC(=O)CC1CO1 | [CH3] + O=[C]CC1CO1 | 84.9 |
| 2-hydroxyethyl | CC(=O)CCCO | [CH3] + O=[C]CCCO | 85.4 |
| nitrooxy | CC(=O)CO[N+](=O)[O-] | [CH3] + O=[C]CO[N+](=O)[O-] | 86.1 |
| mercapto | CC(=O)CS | [CH3] + O=[C]CS | 84.8 |
| methylperoxy | COOCC(C)=O | COOC[C]=O + [CH3] | 85.2 |

| substituent | molecule | product | bond dissociation enthalpy (kcal/mol) |
| --- | --- | --- | --- |
| fluoro | FCP | F[CH]P + [H] | 96.4 |
| isopropenyl | C=C(C)CP | C=C(C)[CH]P + [H] | 85.4 |
| 4-aminophenyl | Nc1ccc(CP)cc1 | Nc1ccc([CH]P)cc1 + [H] | 85.8 |
| methylsulfinyl | CS(=O)CP | CS(=O)[CH]P + [H] | 95.1 |
| trifluoromethyl | FC(F)(F)CP | FC(F)(F)[CH]P + [H] | 99.1 |
| methoxymethyl | COCCP | COC[CH]P + [H] | 97.1 |
| chloro | PCCl | P[CH]Cl + [H] | 94.8 |
| 4-methylphenyl | Cc1ccc(CP)cc1 | Cc1ccc([CH]P)cc1 + [H] | 86.7 |
| dihydroxyboryl | OB(O)CP | OB(O)[CH]P + [H] | 91.6 |
| fluoromethyl | FCCP | FC[CH]P + [H] | 97.9 |
| carbamoyl | NC(=O)CP | NC(=O)[CH]P + [H] | 91.7 |
| dimethylphosphino | CP(C)CP | CP(C)[CH]P + [H] | 92.8 |
| 4-cyanophenyl | N#Cc1ccc(CP)cc1 | N#Cc1ccc([CH]P)cc1 + [H] | 86.6 |
| 4-methoxyphenyl | COc1ccc(CP)cc1 | COc1ccc([CH]P)cc1 + [H] | 86.3 |
| acetyl | CC(=O)CP | CC(=O)[CH]P + [H] | 89.9 |
| vinyl | C=CCP | C=C[CH]P + [H] | 84.9 |
| 4-chlorophenyl | PCc1ccc(Cl)cc1 | P[CH]c1ccc(Cl)cc1 + [H] | 86.7 |
| 2-oxopropyl | CC(=O)CCP | CC(=O)C[CH]P + [H] | 96.8 |
| isopropyl | CC(C)CP | CC(C)[CH]P + [H] | 96.1 |
| hydroxymethyl | OCCP | OC[CH]P + [H] | 97.2 |
| hydroxy | OCP | O[CH]P + [H] | 90.4 |
| ethynyl | C#CCP | C#C[CH]P + [H] | 87.1 |
| mercapto | PCS | P[CH]S + [H] | 90.2 |
| oxiranyl | PCC1CO1 | P[CH]C1CO1 + [H] | 94.9 |
| 4-fluorophenyl | Fc1ccc(CP)cc1 | Fc1ccc([CH]P)cc1 + [H] | 87.0 |
| methylsulfonyl | CS(=O)(=O)CP | CS(=O)(=O)[CH]P + [H] | 97.3 |
| trifluoromethoxy | FC(F)(F)OCP | FC(F)(F)O[CH]P + [H] | 95.9 |
| benzyl | PCCc1ccccc1 | P[CH]Cc1ccccc1 + [H] | 96.8 |
| 2-thienyl | PCc1cccs1 | P[CH]c1cccs1 + [H] | 83.6 |
| methoxy | COCP | CO[CH]P + [H] | 91.1 |
| H | CP | [CH2]P + [H] | 98.0 |
| propynyl | CC#CCP | CC#C[CH]P + [H] | 86.6 |
| 2-furyl | PCc1ccco1 | P[CH]c1ccco1 + [H] | 83.5 |
| phenyl | PCc1ccccc1 | P[CH]c1ccccc1 + [H] | 87.0 |
| carboxy | O=C(O)CP | O=C(O)[CH]P + [H] | 91.7 |
| 2-hydroxyethyl | OCCCP | OCC[CH]P + [H] | 95.5 |
| allyl | C=CCCP | C=CC[CH]P + [H] | 96.7 |
| propargyl | C#CCCP | C#CC[CH]P + [H] | 97.2 |
| methyl | CCP | C[CH]P + [H] | 96.1 |
| acetamido | CC(=O)NCP | CC(=O)N[CH]P + [H] | 89.0 |

Hydrolysis of the C(=O)-O bond with O

| substituent | molecule | product | reaction enthalpy (kcal/mol) |
| --- | --- | --- | --- |
| methoxy | COCOC(=O)CC(N)=O | COCO + NC(=O)CC(=O)O | 0.9 |
| dihydroxyboryl | NC(=O)CC(=O)OCB(O)O | NC(=O)CC(=O)O + OCB(O)O | 6.0 |
| mercapto | NC(=O)CC(=O)OCS | NC(=O)CC(=O)O + OCS | 3.2 |
| fluoro | NC(=O)CC(=O)OCF | NC(=O)CC(=O)O + OCF | -0.5 |
| silyl | NC(=O)CC(=O)OC[SiH3] | NC(=O)CC(=O)O + OC[SiH3] | 5.3 |
| amino | NCOC(=O)CC(N)=O | NC(=O)CC(=O)O + NCO | 4.5 |
| methylsulfonyl | CS(=O)(=O)COC(=O)CC(N)=O | CS(=O)(=O)CO + NC(=O)CC(=O)O | 0.4 |
| H | COC(=O)CC(N)=O | CO + NC(=O)CC(=O)O | 5.3 |
| methyl | CCOC(=O)CC(N)=O | CCO + NC(=O)CC(=O)O | 5.3 |
| methylthio | CSCOC(=O)CC(N)=O | CSCO + NC(=O)CC(=O)O | 2.4 |
| carboxy | NC(=O)CC(=O)OCC(=O)O | NC(=O)CC(=O)O + O=C(O)CO | 1.6 |
| vinyl | C=CCOC(=O)CC(N)=O | C=CCO + NC(=O)CC(=O)O | 4.1 |
| ethyl | CCCOC(=O)CC(N)=O | CCCO + NC(=O)CC(=O)O | 5.4 |
| trifluoromethyl | NC(=O)CC(=O)OCC(F)(F)F | NC(=O)CC(=O)O + OCC(F)(F)F | 1.2 |
| ethynyl | C#CCOC(=O)CC(N)=O | C#CCO + NC(=O)CC(=O)O | 3.2 |
| cyclopropyl | NC(=O)CC(=O)OCC1CC1 | NC(=O)CC(=O)O + OCC1CC1 | 4.7 |
| aminomethyl | NCCOC(=O)CC(N)=O | NC(=O)CC(=O)O + NCCO | 4.4 |
| bromo | NC(=O)CC(=O)OCBr | NC(=O)CC(=O)O + OCBr | 0.5 |
| nitro | NC(=O)CC(=O)OC[N+](=O)[O-] | NC(=O)CC(=O)O + O=[N+]([O-])CO | -0.6 |
| chloromethyl | NC(=O)CC(=O)OCCCl | NC(=O)CC(=O)O + OCCCl | 2.2 |
| formyl | NC(=O)CC(=O)OCC=O | NC(=O)CC(=O)O + O=CCO | 1.6 |
| tert-butyl | CC(C)(C)COC(=O)CC(N)=O | CC(C)(C)CO + NC(=O)CC(=O)O | 5.5 |
| phenyl | NC(=O)CC(=O)OCc1ccccc1 | NC(=O)CC(=O)O + OCc1ccccc1 | 4.8 |
| allyl | C=CCCOC(=O)CC(N)=O | C=CCCO + NC(=O)CC(=O)O | 4.1 |
| cyano | N#CCOC(=O)CC(N)=O | N#CCO + NC(=O)CC(=O)O | 1.8 |
| hydroxymethyl | NC(=O)CC(=O)OCCO | NC(=O)CC(=O)O + OCCO | 4.3 |
| benzyl | NC(=O)CC(=O)OCCc1ccccc1 | NC(=O)CC(=O)O + OCCc1ccccc1 | 5.4 |
| acetyl | CC(=O)COC(=O)CC(N)=O | CC(=O)CO + NC(=O)CC(=O)O | 2.3 |
| isopropyl | CC(C)COC(=O)CC(N)=O | CC(C)CO + NC(=O)CC(=O)O | 5.4 |
| dimethylamino | CN(C)COC(=O)CC(N)=O | CN(C)CO + NC(=O)CC(=O)O | 5.0 |
| acetamido | CC(=O)NCOC(=O)CC(N)=O | CC(=O)NCO + NC(=O)CC(=O)O | 2.4 |
| hydroxy | NC(=O)CC(=O)OCO | NC(=O)CC(=O)O + OCO | 3.1 |
| chloro | NC(=O)CC(=O)OCCl | NC(=O)CC(=O)O + OCCl | 0.4 |
| carbamoyl | NC(=O)COC(=O)CC(N)=O | NC(=O)CC(=O)O + NC(=O)CO | 3.2 |